**Effects of one substituent (calculated, isolated molecules, 298.15 K, ±2 kJ/mol)**

**Bond dissociation enthalpy**

substituent: molecule; product; bond dissociation enthalpy (kJ/mol)
dimethylphosphoryl: CC(=O)CCCCP(C)(C)=O; CC(=O)CC[CH]CP(C)(C)=O + [H]; 400.2
hydroxymethyl: CC(=O)CCCCCO; CC(=O)CC[CH]CCO + [H]; 403.5
methylthio: CSCCCCC(C)=O; CSC[CH]CCC(C)=O + [H]; 407.2
mercapto: CC(=O)CCCCS; CC(=O)CC[CH]CS + [H]; 408.2
tert-butyl: CC(=O)CCCCC(C)(C)C; CC(=O)CC[CH]CC(C)(C)C + [H]; 410.4
aminomethyl: CC(=O)CCCCCN; CC(=O)CC[CH]CCN + [H]; 410.9
methoxycarbonyl: COC(=O)CCCCC(C)=O; COC(=O)C[CH]CCC(C)=O + [H]; 412.1
trifluoromethyl: CC(=O)CCCCC(F)(F)F; CC(=O)CC[CH]CC(F)(F)F + [H]; 413.5
H: CCCCC(C)=O; C[CH]CCC(C)=O + [H]; 414.1
cyclopropyl: CC(=O)CCCCC1CC1; CC(=O)CC[CH]CC1CC1 + [H]; 414.8
vinyl: C=CCCCCC(C)=O; C=CC[CH]CCC(C)=O + [H]; 415.6
cyano: CC(=O)CCCCC#N; CC(=O)CC[CH]CC#N + [H]; 416.3

methylsulfonyl: CS(=O)(=O)C(CC=O)COc1ccccc1; [CH2]C(COc1ccccc1)S(C)(=O)=O + [CH]=O; 350.5
chloromethyl: O=CCC(CCl)COc1ccccc1; [CH]=O + [CH2]C(CCl)COc1ccccc1; 352.8
fluoromethyl: O=CCC(CF)COc1ccccc1; [CH]=O + [CH2]C(CF)COc1ccccc1; 353.1
H: O=CCCCOc1ccccc1; [CH]=O + [CH2]CCOc1ccccc1; 353.8
acetoxy: CC(=O)OC(CC=O)COc1ccccc1; [CH2]C(COc1ccccc1)OC(C)=O + [CH]=O; 354.8
2-hydroxyethyl: O=CCC(CCO)COc1ccccc1; [CH]=O + [CH2]C(CCO)COc1ccccc1; 361.1

**Proton affinity**

substituent: molecule; product; proton affinity (kJ/mol)
nitro: COc1cc([N+](=O)[O-])n[nH]1; COc1cc([N+](=O)[O-])[nH+][nH]1; 856.5
cyano: COc1cc(C#N)n[nH]1; COc1cc(C#N)[nH+][nH]1; 858.9
formyl: COc1cc(C=O)n[nH]1; COc1cc(C=O)[nH+][nH]1; 889.7
carbamoyl: COc1cc(C(N)=O)n[nH]1; COc1cc(C(N)=O)[nH+][nH]1; 895.2
carboxy: COc1cc(C(=O)O)n[nH]1; COc1cc(C(=O)O)[nH+][nH]1; 900.4
methylsulfinyl: COc1cc(S(C)=O)n[nH]1; COc1cc(S(C)=O)[nH+][nH]1; 913.1
H: COc1ccn[nH]1; COc1cc[nH+][nH]1; 921.5
acetoxy: COc1cc(OC(C)=O)n[nH]1; COc1cc(OC(C)=O)[nH+][nH]1; 928.1
methylthio: COc1cc(SC)n[nH]1; COc1cc(SC)[nH+][nH]1; 932.3
phenyl: COc1cc(-c2ccccc2)n[nH]1; COc1cc(-c2ccccc2)[nH+][nH]1; 942.8
tert-butyl: COc1cc(C(C)(C)C)n[nH]1; COc1cc(C(C)(C)C)[nH+][nH]1; 951.0
2-hydroxyethyl: COc1cc(CCO)n[nH]1; COc1cc(CCO)[nH+][nH]1; 960.4